Calculated electron affinities of radicals (gas phase, 298.15 K, machine-learned potential, ±3 kJ/mol):

radical	anion	electron affinity (kJ/mol)
COC([CH]S(C)=O)=NCc1ccc(N)cc1	COC([CH-]S(C)=O)=NCc1ccc(N)cc1	235.6
[CH2]S(=O)CC(=NCc1ccc(N)cc1)OC	[CH2-]S(=O)CC(=NCc1ccc(N)cc1)OC	195.6
COC(CS(C)=O)=NCc1ccc([NH])cc1	COC(CS(C)=O)=NCc1ccc([NH-])cc1	190.2